**Conformers (computed, gas phase, atoms numbered as in the SMILES, hydrogens last, ±0.4 kJ/mol)**

CP(C)c1ccc2c(CO)ccc([Si](C)(C)C)c2c1C=O

| conformer | shape | energy above the lowest (kJ/mol) |
| --- | --- | --- |
| 1 | C1-P2-C4-C5 -113°; C7-C8-C9-O10 -62°; C8-C9-O10-H32 -51°; C12-C13-Si14-C15 142°; C18-C19-C20-O21 169° | 0.0 |
| 2 | C1-P2-C4-C5 -54°; C7-C8-C9-O10 -67°; C8-C9-O10-H32 -53°; C12-C13-Si14-C15 -155°; C18-C19-C20-O21 22° | 7.4 |
| 3 | C1-P2-C4-C5 -67°; C7-C8-C9-O10 62°; C8-C9-O10-H32 52°; C12-C13-Si14-C15 -153°; C18-C19-C20-O21 26° | 7.8 |
| 4 | C1-P2-C4-C5 -53°; C7-C8-C9-O10 -69°; C8-C9-O10-H32 -178°; C12-C13-Si14-C15 -40°; C18-C19-C20-O21 23° | 13.7 |
| 5 | C1-P2-C4-C5 54°; C7-C8-C9-O10 -179°; C8-C9-O10-H32 180°; C12-C13-Si14-C15 -77°; C18-C19-C20-O21 -27° | 13.9 |

CP(C)c1ccc2c([Si](C)(C)C)cccc2n1

| conformer | shape | energy above the lowest (kJ/mol) |
| --- | --- | --- |
| 1 | C1-P2-C4-C5 -66°; C7-C8-Si9-C10 -63° | 0.0 |
| 2 | C1-P2-C4-C5 -39°; C7-C8-Si9-C10 -62° | 11.0 |

CP(C)c1ccc2c(c1)SCC2

| conformer | shape | energy above the lowest (kJ/mol) |
| --- | --- | --- |
| 1 | C1-P2-C4-C5 -130° | 0.0 |
| 2 | C1-P2-C4-C5 -49° | 0.9 |
| 3 | C1-P2-C4-C5 172° | 1.1 |

CP(C)c1ccc2cc(N)ccc2c1CONc1cnc(O)nc1

| conformer | shape | energy above the lowest (kJ/mol) |
| --- | --- | --- |
| 1 | C1-P2-C4-C5 45°; C8-C9-N10-H34 24°; C13-C14-C15-O16 60°; C14-C15-O16-N17 60°; C15-O16-N17-C18 -103° | 0.0 |
| 2 | C1-P2-C4-C5 10°; C8-C9-N10-H34 -22°; C13-C14-C15-O16 93°; C14-C15-O16-N17 -81°; C15-O16-N17-C18 119° | 7.4 |
| 3 | C1-P2-C4-C5 -41°; C8-C9-N10-H34 -153°; C13-C14-C15-O16 -69°; C14-C15-O16-N17 -63°; C15-O16-N17-C18 -127° | 7.5 |
| 4 | C1-P2-C4-C5 48°; C8-C9-N10-H34 -24°; C13-C14-C15-O16 80°; C14-C15-O16-N17 -176°; C15-O16-N17-C18 -121° | 8.7 |
| 5 | C1-P2-C4-C5 16°; C8-C9-N10-H34 -154°; C13-C14-C15-O16 -75°; C14-C15-O16-N17 177°; C15-O16-N17-C18 -140° | 13.4 |

CP(C)c1ccc2nc([C@](C)(CCO)CB(O)O)cc(N)c2c1

| conformer | shape | energy above the lowest (kJ/mol) |
| --- | --- | --- |
| 1 | C1-P2-C4-C5 172°; N8-C9-C10-C11 -114°; C9-C10-C12-C13 -69°; C10-C12-C13-O14 65°; C12-C13-O14-H39 -172°; hydrogen bond O18-H···N8 1.83 Å | 0.0 |
| 2 | C1-P2-C4-C5 50°; N8-C9-C10-C11 5°; C9-C10-C12-C13 61°; C10-C12-C13-O14 -179°; C12-C13-O14-H39 61° | 21.0 |
| 3 | C1-P2-C4-C5 172°; N8-C9-C10-C11 173°; C9-C10-C12-C13 59°; C10-C12-C13-O14 -178°; C12-C13-O14-H39 -57° | 25.0 |
| 4 | C1-P2-C4-C5 -120°; N8-C9-C10-C11 -119°; C9-C10-C12-C13 -64°; C10-C12-C13-O14 179°; C12-C13-O14-H39 -63° | 27.4 |

CP(C)c1ccc2ncc(NC(=O)c3cc[nH]n3)cc2n1

| conformer | shape | energy above the lowest (kJ/mol) |
| --- | --- | --- |
| 1 | C1-P2-C4-C5 -69°; C9-C10-N11-C12 -180°; C10-N11-C12-O13 1°; N11-C12-C14-C15 180° | 0.0 |
| 2 | C1-P2-C4-C5 -63°; C9-C10-N11-C12 178°; C10-N11-C12-O13 -1°; N11-C12-C14-C15 179° | 0.0 |
| 3 | C1-P2-C4-C5 -130°; C9-C10-N11-C12 -180°; C10-N11-C12-O13 0°; N11-C12-C14-C15 -180° | 1.1 |
| 4 | C1-P2-C4-C5 -155°; C9-C10-N11-C12 180°; C10-N11-C12-O13 1°; N11-C12-C14-C15 -180° | 1.6 |
| 5 | C1-P2-C4-C5 -58°; C9-C10-N11-C12 0°; C10-N11-C12-O13 1°; N11-C12-C14-C15 179° | 3.8 |